Isomers, computed (isolated molecules, 298.15 K)

C12H13NO3 (±0.3 kcal/mol):

isomer                       enthalpy above the lowest of these (kcal/mol)
O=C(O)CCC(=O)/N=C\Cc1ccccc1  0.0
O=C(O)CCC(=O)/N=C/Cc1ccccc1  0.4

C13H22N3O3P (±0.3 kcal/mol):

isomer                                               enthalpy above the lowest of these (kcal/mol)
CP(C)c1noc2c1C[C@@H](O[C@H]1C[C@@H](N)C[C@H]1NO)C2   0.0
CP(C)c1noc2c1C[C@@H](O[C@@H]1C[C@@H](N)C[C@H]1NO)C2  0.6
CP(C)c1noc2c1C[C@@H](O[C@@H]1C[C@H](N)C[C@H]1NO)C2   0.8
CP(C)c1noc2c1C[C@@H](O[C@H]1C[C@@H](N)C[C@@H]1NO)C2  1.2

C11H11ClO3 (±0.2 kcal/mol):

isomer                             enthalpy above the lowest of these (kcal/mol)
COC(=O)/C=C/[C@@H](O)c1ccc(Cl)cc1  0.0
COC(=O)/C=C\[C@@H](O)c1ccc(Cl)cc1  0.2

C7H10N4O3 (±0.2 kcal/mol):

isomer                      enthalpy above the lowest of these (kcal/mol)
CNc1ncn(/C(=N\O)C(=O)O)c1C  0.0
CNc1ncn(/C(=N/O)C(=O)O)c1C  3.2

C8H13N3OS (±0.2 kcal/mol):

isomer                               enthalpy above the lowest of these (kcal/mol)
CN[C@@H]1CCS[C@@H](C#N)[C@H]1C(N)=O  0.0
CN[C@@H]1CCS[C@H](C#N)[C@@H]1C(N)=O  0.7
CN[C@@H]1CCS[C@H](C#N)[C@H]1C(N)=O   4.1

C10H14O (±0.2 kcal/mol):

isomer                enthalpy above the lowest of these (kcal/mol)
C=CC(C=C)O/C=C\C1CC1  0.0
C=CC(C=C)O/C=C/C1CC1  0.8

C7H5F3N2O3 (±0.7 kcal/mol):

isomer                           enthalpy above the lowest of these (kcal/mol)
Nc1cc(OC(F)(F)F)ncc1C(=O)O       0.0
O=C(O)Cc1ccnc(OC(F)(F)F)n1       10.9
COC(=O)c1nccc(OC(F)(F)F)n1       28.5
O=C(c1ccncn1)[C@@H](O)OC(F)(F)F  33.3
CC(=O)c1c(OC(F)(F)F)n[nH]c1C=O   43.2
O=C(O)N(O)c1ccncc1C(F)(F)F       53.7
O/N=C(\OC(F)(F)F)c1cnccc1O       61.5

C11H12F3N3O2S2 (±0.3 kcal/mol):

isomer                                                     enthalpy above the lowest of these (kcal/mol)
NS(=O)(=O)[C@@H]1C[C@@H]2Sc3nccnc3[C@@H]2C[C@H]1C(F)(F)F   0.0
NS(=O)(=O)[C@@H]1C[C@@H]2Sc3nccnc3[C@H]2C[C@H]1C(F)(F)F    2.2
NS(=O)(=O)[C@@H]1C[C@@H]2Sc3nccnc3[C@H]2C[C@@H]1C(F)(F)F   3.3
NS(=O)(=O)[C@@H]1C[C@@H]2Sc3nccnc3[C@@H]2C[C@@H]1C(F)(F)F  4.4